## Bond dissociation enthalpy by substituent (calculated, gas phase, 298.15 K, ±0.6 kcal/mol)

substituent: molecule | product | bond dissociation enthalpy (kcal/mol)
- 2-thienyl: CC(C)(C)c1cccc(Cc2cccs2)c1 | CC(C)(C)c1c[c]ccc1 + [CH2]c1cccs1 | 88.0
- vinyl: C=CCc1cccc(C(C)(C)C)c1 | [CH2]C=C + CC(C)(C)c1c[c]ccc1 | 88.0
- phenyl: CC(C)(C)c1cccc(Cc2ccccc2)c1 | CC(C)(C)c1c[c]ccc1 + [CH2]c1ccccc1 | 90.6
- formyl: CC(C)(C)c1cccc(CC=O)c1 | CC(C)(C)c1c[c]ccc1 + [CH2]C=O | 95.4
- hydroxy: CC(C)(C)c1cccc(CO)c1 | CC(C)(C)c1c[c]ccc1 + [CH2]O | 98.9
- ethyl: CCCc1cccc(C(C)(C)C)c1 | [CH2]CC + CC(C)(C)c1c[c]ccc1 | 102.6
- trifluoromethoxy: CC(C)(C)c1cccc(COC(F)(F)F)c1 | CC(C)(C)c1c[c]ccc1 + [CH2]OC(F)(F)F | 102.6
- H: Cc1cccc(C(C)(C)C)c1 | [CH3] + CC(C)(C)c1c[c]ccc1 | 102.8
- carboxymethyl: CC(C)(C)c1cccc(CCC(=O)O)c1 | CC(C)(C)c1c[c]ccc1 + [CH2]CC(=O)O | 103.2
- methoxymethyl: COCCc1cccc(C(C)(C)C)c1 | [CH2]COC + CC(C)(C)c1c[c]ccc1 | 103.4
- difluoromethyl: CC(C)(C)c1cccc(CC(F)F)c1 | CC(C)(C)c1c[c]ccc1 + [CH2]C(F)F | 105.0